**Enthalpies of isomers (computed, gas phase, 298.15 K)**

**C9H15NO2 (±0.2 kcal/mol)**

isomer,enthalpy above the lowest of these (kcal/mol)
C/N=C(\CCC(=O)O)C1CCC1,1.4
C/N=C(/CCC(=O)O)C1CCC1,0.0

**C6H10N2O (±0.4 kcal/mol)**

isomer,enthalpy above the lowest of these (kcal/mol)
C=CCC[C@](N)(O)C#N,13.4
C=C(C)[C@H]1NC(=O)[C@H]1N,10.6
Cc1coc(N(C)C)n1,4.4
CCc1coc(CN)n1,0.0

**C11H17F6N3O (±0.3 kcal/mol)**

isomer,enthalpy above the lowest of these (kcal/mol)
NN[C@]12CCOCC(C(F)(F)F)(C(F)(F)F)C[C@H]1CCN2,2.0
NN[C@]12CCOCC(C(F)(F)F)(C(F)(F)F)C[C@@H]1CCN2,0.0

**C12H19F2N3O4S2 (±0.3 kcal/mol)**

isomer,enthalpy above the lowest of these (kcal/mol)
CS(=O)(=O)C(F)(F)[C@H]1NCCCCC[C@@H]1S(=O)(=O)c1cnc[nH]1,0.6
CS(=O)(=O)C(F)(F)[C@H]1NCCCCC[C@H]1S(=O)(=O)c1cnc[nH]1,0.0

**C12H12N2O4 (±0.8 kcal/mol)**

isomer,enthalpy above the lowest of these (kcal/mol)
C=C[C@H](O/C=C/C(N)=O)c1ccc([N+](=O)[O-])cc1,16.1
CC(=O)N[C@H](C=O)/C=C/c1ccc([N+](=O)[O-])cc1,1.5
CC(=O)CC[C@](O)(C#N)c1ccc([N+](=O)[O-])cc1,1.1
N#CC[C@H](O)CC(=O)Cc1ccc([N+](=O)[O-])cc1,0.5
CC(=O)C[C@](O)(C#N)Cc1ccc([N+](=O)[O-])cc1,0.0

**C4H8BrNO (±0.17 kcal/mol)**

isomer,enthalpy above the lowest of these (kcal/mol)
NC[C@H](O)/C=C/Br,0.1
NC[C@H](O)/C=C\Br,0.0

**C17H25F2NO2S (±0.3 kcal/mol)**

isomer,enthalpy above the lowest of these (kcal/mol)
OC[C@H]1N[C@H](C(F)F)CCC[C@H]1CCCc1ccc(O)cc1S,4.7
OC[C@H]1N[C@H](C(F)F)CCC[C@@H]1CCCc1ccc(O)cc1S,3.9
OC[C@H]1N[C@@H](C(F)F)CCC[C@H]1CCCc1ccc(O)cc1S,3.4
OC[C@H]1N[C@@H](C(F)F)CCC[C@@H]1CCCc1ccc(O)cc1S,0.0

**C13H19N (±0.2 kcal/mol)**

isomer,enthalpy above the lowest of these (kcal/mol)
CC(C)(C)[C@H]1N[C@H]1Cc1ccccc1,3.7
CC(C)(C)[C@H]1N[C@@H]1Cc1ccccc1,0.0